Electron affinities of radicals (computed, gas phase, 298.15 K, machine-learned potential, ±0.5 kcal/mol)

radical: anion, electron affinity (kcal/mol)
- [C]#CC1(C)CCC(S(=O)(=O)Nc2cc(C=NO)sn2)O1: [C-]#CC1(C)CCC(S(=O)(=O)Nc2cc(C=NO)sn2)O1, 88.4
- C#CC1(C)CC[C](S(=O)(=O)Nc2cc(C=NO)sn2)O1: C#CC1(C)CC[C-](S(=O)(=O)Nc2cc(C=NO)sn2)O1, 46.6
- C#CC1(C)CCC(S(=O)(=O)[N]c2cc(C=NO)sn2)O1: C#CC1(C)CCC(S(=O)(=O)[N-]c2cc(C=NO)sn2)O1, 82.4
- C#CC1(C)CCC(S(=O)(=O)Nc2cc(C=N[O])sn2)O1: C#CC1(C)CCC(S(=O)(=O)Nc2cc(C=N[O-])sn2)O1, 65.9
- [C]#CC1(C)CCCCN1: [C-]#CC1(C)CCCCN1, 70.4
- C#CC1(C)CCCC[N]1: C#CC1(C)CCCC[N-]1, 25.8
- [C]#CC1(C)CNC(Br)C1: [C-]#CC1(C)CNC(Br)C1, 73.1
- [C]#CC1(CC)CCCN1: [C-]#CC1(CC)CCCN1, 70.3
- C#CC1(CC)CCC[N]1: C#CC1(CC)CCC[N-]1, 25.1